## Geometry (calculated, isolated molecules, Å, at the energy minimum)

25
C11H11NO2
C -2.97 -0.14 -0.93
H -3.87 -0.61 -1.30
H 1.18 -0.93 2.90
H 0.27 1.52 0.34
H 3.62 -2.84 -0.48
C 3.31 -1.81 -0.33
C -0.65 1.06 0.02
H 4.16 -1.19 -0.06
N -0.39 -0.79 1.61
O 1.77 -2.71 1.29
H -0.25 4.90 -2.39
H 2.90 -1.42 -1.26
C -0.58 3.98 -1.98
O 1.93 -0.48 1.02
C -1.40 1.68 -0.98
H -3.14 1.57 -2.24
H -0.50 -1.79 1.63
C -2.57 1.08 -1.46
C -2.24 -0.75 0.07
H -2.57 -1.69 0.49
H 0.88 0.71 2.25
C -1.07 -0.16 0.56
C 2.27 -1.76 0.74
C -0.95 2.93 -1.53
C 0.89 -0.36 2.03

Structure: C#Cc1cccc(NCOC(C)=O)c1

23
C10H11NO
C -0.18 1.03 -0.96
C -0.49 -0.07 -0.16
N -1.30 0.03 0.97
H -2.25 1.85 0.74
C 1.65 -3.89 -2.34
H 1.65 -0.51 -3.38
H -2.36 1.09 2.34
H -1.20 -0.72 1.63
C -0.01 -1.33 -0.53
C 0.76 -1.49 -1.68
H 0.67 0.74 2.61
H -0.50 2.02 -0.67
H 0.84 2.40 3.22
H -0.25 -2.20 0.07
H 0.81 1.73 -2.72
H 2.01 -4.85 -2.61
C 0.12 1.63 2.93
C -1.70 1.30 1.49
C 0.58 0.87 -2.11
H -0.50 1.37 3.80
O -0.66 2.16 1.89
C 1.24 -2.79 -2.04
C 1.06 -0.38 -2.49

Structure: C#Cc1cccc(NCOC)c1

20
C9H9NS
H 1.30 2.98 0.85
H -2.45 -1.34 0.70
N -1.47 -1.50 0.52
S -1.75 -1.90 -2.22
C 2.55 1.07 -0.54
C -0.52 1.96 1.36
H -0.22 -2.75 -0.56
C 0.52 -0.21 -0.03
C 1.26 0.98 0.08
H 0.96 -1.03 -0.58
H -0.87 -0.90 -2.32
H -0.94 2.80 1.90
H -1.86 -3.33 -0.35
H 4.59 1.21 -1.50
C 0.73 2.07 0.77
H -2.23 0.71 1.71
C -1.26 -2.44 -0.54
C 3.64 1.14 -1.05
C -0.73 -0.32 0.56
C -1.25 0.78 1.25

Structure: C#Cc1cccc(NCS)c1

23
C10H11NS
C 0.19 -1.28 -1.98
C 1.22 1.90 1.58
C -0.11 2.30 1.69
H -0.42 3.02 2.44
C -0.68 0.83 -0.15
H -4.61 2.75 1.08
N 1.09 -0.43 -1.27
H -0.58 -0.69 -2.48
H 2.64 0.69 0.53
C 0.66 0.44 -0.27
H 1.99 -0.84 -1.08
C -3.59 2.47 1.00
C 0.68 -3.46 -0.39
C -2.43 2.15 0.92
C 1.60 0.98 0.61
H 1.96 2.31 2.25
C -1.06 1.76 0.82
H 0.76 -1.80 -2.75
H 1.26 -3.88 -1.21
H 1.31 -2.84 0.24
S -0.73 -2.52 -1.00
H -1.43 0.42 -0.80
H 0.28 -4.28 0.21

Structure: C#Cc1cccc(NCSC)c1

31
C15H15N
C 1.24 1.39 1.32
C 2.68 -0.50 1.65
H -2.21 0.11 -3.85
H 0.77 -2.47 2.05
H 2.87 -1.56 1.55
C 0.41 -0.87 0.65
C 2.21 2.22 1.86
H -3.03 2.90 -0.98
H -1.76 2.46 -3.00
H 4.59 -0.09 2.52
H -3.15 1.08 -0.64
H -2.37 -3.14 -0.80
H -0.66 0.22 -3.03
C 3.65 0.33 2.19
C 1.46 0.02 1.21
C -0.37 -0.43 -0.42
C -2.11 1.64 -2.38
C -1.37 -1.24 -0.95
H 4.18 2.34 2.72
H -1.00 -3.92 1.09
H 2.02 3.29 1.94
C -1.75 0.26 -2.87
H -0.18 0.54 -0.84
C 3.42 1.70 2.30
H -2.65 -1.56 -2.47
C -2.80 1.89 -1.27
N -2.17 -0.81 -2.00
C -0.81 -2.94 0.67
H 0.29 1.81 1.01
C 0.19 -2.14 1.20
C -1.59 -2.51 -0.40

Structure: C=CCNc1cccc(-c2ccccc2)c1

33
C13H19N
H -2.49 0.46 2.06
C -1.11 2.57 -0.19
H 1.44 1.81 -3.66
C -1.74 -1.90 2.25
H 1.44 -1.48 0.99
H -2.65 2.77 1.26
N 0.67 2.19 -1.79
H 0.66 -0.26 -0.76
C -1.83 0.79 1.27
H 2.77 1.78 -0.44
C -0.94 -2.48 -0.02
H 4.19 0.67 -0.87
C -1.92 2.10 0.82
H 0.82 -2.75 2.06
H 0.83 -1.06 2.60
C 1.30 1.28 -2.72
C 0.67 -1.71 1.74
C -0.08 0.39 -0.32
C -0.74 -1.53 1.17
H -2.77 -1.80 1.90
C -0.91 -0.08 0.70
H -1.93 -2.36 -0.44
C 3.23 1.08 -1.13
H 0.63 0.43 -2.94
H 3.10 0.04 -2.94
H -1.59 -2.94 2.54
H 0.32 3.03 -2.21
C -0.17 1.71 -0.78
H -1.62 -1.29 3.14
H -1.19 3.59 -0.54
H -0.21 -2.29 -0.80
C 2.63 0.75 -2.27
H -0.82 -3.51 0.31

Structure: C=CCNc1cccc(C(C)(C)C)c1